## Bond lengths and angles, computed (isolated molecules, atoms numbered as in the SMILES, hydrogens last)

### C=CC/C(=C/C(C)C)C1CC1

bond	length (Å)
C1=C2	1.332
C2-C3	1.501
C3-C4	1.511
C4=C5	1.339
C5-C6	1.500
C6-C7	1.528
C6-C8	1.528
C4-C9	1.492
C9-C10	1.506
C10-C11	1.503
C11-C9	1.502

angle	value (degrees)
C1-C2-C3	124.4
C2-C3-C4	111.6
C3-C4-C5	120.6
C3-C4-C9	115.2
C5-C4-C9	124.2
C4-C5-C6	128.0
C5-C6-C7	109.7
C5-C6-C8	110.4
C7-C6-C8	110.2
C4-C9-C10	119.3
C4-C9-C11	122.0
C10-C9-C11	59.9
C9-C10-C11	59.9
C10-C11-C9	60.2

### CC(=O)NCC(C)(C)[C@H]1CCCC[C@@H](CCO)C1

bond	length (Å)
C1-C2	1.507
C2=O3	1.226
C2-N4	1.349
N4-C5	1.451
C5-C6	1.539
C6-C7	1.529
C6-C8	1.532
C6-C9	1.552
C9-C10	1.536
C10-C11	1.529
C11-C12	1.529
C12-C13	1.527
C13-C14	1.528
C14-C15	1.535
C15-C16	1.522
C16-O17	1.417
C14-C18	1.535
C18-C9	1.536

angle	value (degrees)
C1-C2-O3	120.7
C1-C2-N4	115.8
O3-C2-N4	123.5
C2-N4-C5	124.5
N4-C5-C6	113.8
C5-C6-C7	106.8
C5-C6-C8	108.1
C5-C6-C9	110.3
C7-C6-C8	108.5
C7-C6-C9	111.9
C8-C6-C9	111.1
C6-C9-C10	111.5
C6-C9-C18	112.5
C10-C9-C18	112.7

### OCC/C=C\CF

bond	length (Å)
O1-C2	1.412
C2-C3	1.528
C3-C4	1.499
C4=C5	1.337
C5-C6	1.490
C6-F7	1.401

angle	value (degrees)
O1-C2-C3	112.3
C2-C3-C4	111.1
C3-C4-C5	127.0
C4-C5-C6	125.4
C5-C6-F7	108.5

### C=CC[C@H](C=C)C[C@@H](C=C)CO

bond	length (Å)
C1=C2	1.332
C2-C3	1.497
C3-C4	1.541
C4-C5	1.500
C5=C6	1.332
C4-C7	1.530
C7-C8	1.528
C8-C9	1.498
C9=C10	1.334
C8-C11	1.528
C11-O12	1.414

angle	value (degrees)
C1-C2-C3	124.2
C2-C3-C4	114.3
C3-C4-C5	111.6
C3-C4-C7	110.9
C5-C4-C7	111.1
C4-C5-C6	124.4
C4-C7-C8	113.6
C7-C8-C9	111.5
C7-C8-C11	110.0
C9-C8-C11	109.4
C8-C9-C10	124.8
C8-C11-O12	112.7

### COc1cc(S)cc(C=O)c1

bond	length (Å)
C1-O2	1.418
O2-C3	1.354
C3:C4	1.401
C4:C5	1.385
C5-S6	1.761
C5:C7	1.399
C7:C8	1.385
C8-C9	1.479
C9=O10	1.210
C8:C11	1.398
C11:C3	1.386

angle	value (degrees)
C1-O2-C3	116.7
O2-C3-C4	115.0
O2-C3-C11	124.5
C4-C3-C11	120.4
C3-C4-C5	120.4
C4-C5-S6	122.8
C4-C5-C7	119.6
S6-C5-C7	117.5
C5-C7-C8	119.3
C7-C8-C9	118.7
C7-C8-C11	121.7
C9-C8-C11	119.6
C8-C9-O10	124.2
C8-C11-C3	118.5